Conformers of C[P@@](C/C=N\O)c1nsc(CO)n1, computed (isolated molecules, atoms numbered as in the SMILES, hydrogens last, machine-learned potential, ±0.004 eV)

| conformer | shape | relative energy (eV) |
| --- | --- | --- |
| 1 | C1-P2-C3-C4 44°; P2-C3-C4-N5 -95°; C4-N5-O6-H20 -178°; C1-P2-C7-N8 -132°; S9-C10-C11-O12 -164°; hydrogen bond O12-H···N13 2.15 Å | 0.000 |
| 2 | C1-P2-C3-C4 -78°; P2-C3-C4-N5 103°; C4-N5-O6-H20 177°; C1-P2-C7-N8 22°; S9-C10-C11-O12 157°; hydrogen bond O12-H···N13 2.20 Å | 0.063 |
| 3 | C1-P2-C3-C4 -77°; P2-C3-C4-N5 101°; C4-N5-O6-H20 177°; C1-P2-C7-N8 -130°; S9-C10-C11-O12 -163°; hydrogen bond O12-H···N13 2.16 Å | 0.066 |
| 4 | C1-P2-C3-C4 179°; P2-C3-C4-N5 85°; C4-N5-O6-H20 -180°; C1-P2-C7-N8 -118°; S9-C10-C11-O12 175°; hydrogen bond O12-H···N13 2.10 Å | 0.073 |